Calculated conformers (isolated molecules, atoms numbered as in the SMILES, hydrogens last, from a machine-learned potential, ±0.004 eV)

CC(=O)NC(=N)CC=O:

conformer: shape, ΔE (eV)
1: C1-C2-N4-C5 -176°; C2-N4-C5-N6 0°; N4-C5-C7-C8 -52°; C5-C7-C8-O9 60°; hydrogen bond N4-H···O9 2.07 Å; hydrogen bond N6-H···O3 2.03 Å, 0.000
2: C1-C2-N4-C5 179°; C2-N4-C5-N6 -178°; N4-C5-C7-C8 63°; C5-C7-C8-O9 26°, 0.011
3: C1-C2-N4-C5 -179°; C2-N4-C5-N6 173°; N4-C5-C7-C8 -72°; C5-C7-C8-O9 -125°, 0.058
4: C1-C2-N4-C5 -179°; C2-N4-C5-N6 179°; N4-C5-C7-C8 -179°; C5-C7-C8-O9 0°; hydrogen bond N6-H···O9 2.02 Å, 0.067
5: C1-C2-N4-C5 179°; C2-N4-C5-N6 1°; N4-C5-C7-C8 -174°; C5-C7-C8-O9 -133°; hydrogen bond N6-H···O3 2.04 Å, 0.093

CCOC#Cc1ccc(OC)cc1C:

1: C1-C2-O3-C4 -68°; C8-C9-O10-C11 0°, 0.000
2: C1-C2-O3-C4 -69°; C8-C9-O10-C11 -180°, 0.008
3: C1-C2-O3-C4 69°; C8-C9-O10-C11 1°, 0.008
4: C1-C2-O3-C4 -179°; C8-C9-O10-C11 0°, 0.010
5: C1-C2-O3-C4 180°; C8-C9-O10-C11 -1°, 0.010

OCC[C@H]1C=CCOO1:

1: H10-O1-C2-C3 -54°; O1-C2-C3-C4 76°; C2-C3-C4-C5 -180°; hydrogen bond O1-H···O9 2.06 Å, 0.000
2: H10-O1-C2-C3 -49°; O1-C2-C3-C4 74°; C2-C3-C4-C5 178°; hydrogen bond O1-H···O9 2.09 Å, 0.006
3: H10-O1-C2-C3 52°; O1-C2-C3-C4 -76°; C2-C3-C4-C5 -61°; hydrogen bond O1-H···O9 2.05 Å, 0.020
4: H10-O1-C2-C3 172°; O1-C2-C3-C4 -64°; C2-C3-C4-C5 174°, 0.023
5: H10-O1-C2-C3 80°; O1-C2-C3-C4 -53°; C2-C3-C4-C5 -170°, 0.040

CP(C)[C@H]1[C@H](NC(=O)c2ccccc2B(O)O)CCC[C@H]1N:

1: C1-P2-C4-C5 -157°; C4-C5-N6-C7 143°; C5-N6-C7-O8 6°; N6-C7-C9-C10 -25°; C13-C14-B15-O16 98°; P2 on C4 equatorial; N6 on C5 equatorial; N22 on C21 axial, 0.000
2: C1-P2-C4-C5 88°; C4-C5-N6-C7 -62°; C5-N6-C7-O8 0°; N6-C7-C9-C10 6°; C13-C14-B15-O16 77°; P2 on C4 equatorial; N6 on C5 equatorial; N22 on C21 axial, 0.082
3: C1-P2-C4-C5 -161°; C4-C5-N6-C7 124°; C5-N6-C7-O8 2°; N6-C7-C9-C10 -21°; C13-C14-B15-O16 94°; P2 on C4 equatorial; N6 on C5 equatorial; N22 on C21 axial, 0.120
4: C1-P2-C4-C5 83°; C4-C5-N6-C7 148°; C5-N6-C7-O8 -7°; N6-C7-C9-C10 117°; C13-C14-B15-O16 154°; P2 on C4 equatorial; N6 on C5 equatorial; N22 on C21 axial, 0.260

CP(C)[C@@H]1[C@H](NC(=O)c2ccccc2B(O)O)CCC[C@H]1N:

1: C1-P2-C4-C5 79°; C4-C5-N6-C7 157°; C5-N6-C7-O8 -9°; N6-C7-C9-C10 40°; C13-C14-B15-O16 -19°; P2 on C4 equatorial; N6 on C5 axial; N22 on C21 equatorial; hydrogen bond O17-H···O8 1.69 Å, 0.000
2: C1-P2-C4-C5 -43°; C4-C5-N6-C7 157°; C5-N6-C7-O8 -4°; N6-C7-C9-C10 -147°; C13-C14-B15-O16 85°; P2 on C4 equatorial; N6 on C5 axial; N22 on C21 equatorial; hydrogen bond N6-H···O16 2.25 Å, 0.064
3: C1-P2-C4-C5 164°; C4-C5-N6-C7 119°; C5-N6-C7-O8 164°; N6-C7-C9-C10 -57°; C13-C14-B15-O16 -156°; P2 on C4 axial; N6 on C5 equatorial; N22 on C21 axial; hydrogen bond O16-H···O8 1.77 Å, 0.112
4: C1-P2-C4-C5 167°; C4-C5-N6-C7 70°; C5-N6-C7-O8 1°; N6-C7-C9-C10 -19°; C13-C14-B15-O16 -73°; P2 on C4 axial; N6 on C5 equatorial; N22 on C21 axial, 0.166
5: C1-P2-C4-C5 163°; C4-C5-N6-C7 73°; C5-N6-C7-O8 4°; N6-C7-C9-C10 -18°; C13-C14-B15-O16 -73°; P2 on C4 axial; N6 on C5 equatorial; N22 on C21 axial, 0.258

COC(=O)OB(O)[C@]1(CCO)CC[C@@]1(C#N)NO:

1: C1-O2-C3-O4 2°; O2-C3-O5-B6 173°; C3-O5-B6-O7 6°; O5-B6-O7-H22 -2°; O5-B6-C8-C9 -42°; hydrogen bond O7-H···O4 1.85 Å, 0.000
2: C1-O2-C3-O4 -1°; O2-C3-O5-B6 179°; C3-O5-B6-O7 178°; O5-B6-O7-H22 5°; O5-B6-C8-C9 -79°; hydrogen bond N17-H···O4 2.07 Å, 0.051
3: C1-O2-C3-O4 -2°; O2-C3-O5-B6 -175°; C3-O5-B6-O7 -6°; O5-B6-O7-H22 3°; O5-B6-C8-C9 143°; hydrogen bond O7-H···O4 1.86 Å, 0.089
4: C1-O2-C3-O4 1°; O2-C3-O5-B6 175°; C3-O5-B6-O7 6°; O5-B6-O7-H22 -2°; O5-B6-C8-C9 -69°; hydrogen bond O7-H···O4 1.88 Å, 0.153